**Conformers, computed (gas phase, atoms numbered as in the SMILES, hydrogens last, ±0.1 kcal/mol)**

CN(C)C#C[C@@H]1N[C@H](C(=O)OCNNCN)[C@H](C(=O)O)CS1

| conformer | shape | relative energy (kcal/mol) |
| --- | --- | --- |
| 1 | N7-C8-C9-O10 16°; C8-C9-O11-C12 -175°; C9-O11-C12-N13 -156°; O11-C12-N13-N14 71°; C12-N13-N14-C15 -97°; hydrogen bond O20-H···N16 1.88 Å | 0.00 |
| 2 | N7-C8-C9-O10 28°; C8-C9-O11-C12 -180°; C9-O11-C12-N13 -180°; O11-C12-N13-N14 61°; C12-N13-N14-C15 163° | 0.84 |
| 3 | N7-C8-C9-O10 99°; C8-C9-O11-C12 166°; C9-O11-C12-N13 75°; O11-C12-N13-N14 67°; C12-N13-N14-C15 -99°; hydrogen bond O20-H···N16 1.84 Å | 1.34 |
| 4 | N7-C8-C9-O10 -173°; C8-C9-O11-C12 176°; C9-O11-C12-N13 -90°; O11-C12-N13-N14 178°; C12-N13-N14-C15 -146°; C5 on C6 equatorial; C9 on C8 equatorial; C18 on C17 axial | 2.03 |
| 5 | N7-C8-C9-O10 21°; C8-C9-O11-C12 178°; C9-O11-C12-N13 71°; O11-C12-N13-N14 70°; C12-N13-N14-C15 -52°; hydrogen bond O20-H···N7 1.90 Å | 3.75 |

CN(/C=C/S(C)(=O)=O)C[Si](C)(C)C

| conformer | shape | relative energy (kcal/mol) |
| --- | --- | --- |
| 1 | C1-N2-C3-C4 171°; C3-C4-S5-C6 -109°; C1-N2-C9-Si10 99°; N2-C9-Si10-C11 -178° | 0.00 |
| 2 | C1-N2-C3-C4 -3°; C3-C4-S5-C6 107°; C1-N2-C9-Si10 -80°; N2-C9-Si10-C11 -59° | 0.22 |
| 3 | C1-N2-C3-C4 3°; C3-C4-S5-C6 109°; C1-N2-C9-Si10 78°; N2-C9-Si10-C11 174° | 0.46 |
| 4 | C1-N2-C3-C4 -3°; C3-C4-S5-C6 -108°; C1-N2-C9-Si10 -76°; N2-C9-Si10-C11 -49° | 0.47 |

CN(/C=C\S(C)(=O)=O)C[Si](C)(C)C

| conformer | shape | relative energy (kcal/mol) |
| --- | --- | --- |
| 1 | C1-N2-C3-C4 -17°; C3-C4-S5-C6 -148°; C1-N2-C9-Si10 82°; N2-C9-Si10-C11 52° | 0.00 |
| 2 | C1-N2-C3-C4 -15°; C3-C4-S5-C6 -150°; C1-N2-C9-Si10 79°; N2-C9-Si10-C11 47° | 0.02 |
| 3 | C1-N2-C3-C4 -174°; C3-C4-S5-C6 176°; C1-N2-C9-Si10 73°; N2-C9-Si10-C11 -90° | 0.08 |
| 4 | C1-N2-C3-C4 2°; C3-C4-S5-C6 173°; C1-N2-C9-Si10 88°; N2-C9-Si10-C11 -175° | 1.65 |

CC#CON(COCC)c1cccnc1Br

| conformer | shape | relative energy (kcal/mol) |
| --- | --- | --- |
| 1 | C3-O4-N5-C6 -109°; O4-N5-C6-O7 68°; N5-C6-O7-C8 68°; C6-O7-C8-C9 -174°; O4-N5-C10-C11 18° | 0.00 |
| 2 | C3-O4-N5-C6 -150°; O4-N5-C6-O7 -71°; N5-C6-O7-C8 83°; C6-O7-C8-C9 165°; O4-N5-C10-C11 20° | 1.15 |
| 3 | C3-O4-N5-C6 119°; O4-N5-C6-O7 66°; N5-C6-O7-C8 103°; C6-O7-C8-C9 -173°; O4-N5-C10-C11 -22° | 1.51 |
| 4 | C3-O4-N5-C6 -145°; O4-N5-C6-O7 -66°; N5-C6-O7-C8 179°; C6-O7-C8-C9 178°; O4-N5-C10-C11 21° | 1.76 |
| 5 | C3-O4-N5-C6 91°; O4-N5-C6-O7 -175°; N5-C6-O7-C8 71°; C6-O7-C8-C9 -180°; O4-N5-C10-C11 -112° | 2.59 |

CC#C/C=C/N(C)Cc1ccc(C)cc1

| conformer | shape | relative energy (kcal/mol) |
| --- | --- | --- |
| 1 | C4-C5-N6-C7 6°; C5-N6-C8-C9 -87°; N6-C8-C9-C10 -115° | 0.00 |
| 2 | C4-C5-N6-C7 -6°; C5-N6-C8-C9 89°; N6-C8-C9-C10 123° | 0.02 |
| 3 | C4-C5-N6-C7 -6°; C5-N6-C8-C9 89°; N6-C8-C9-C10 -53° | 0.03 |
| 4 | C4-C5-N6-C7 -6°; C5-N6-C8-C9 90°; N6-C8-C9-C10 -45° | 0.05 |
| 5 | C4-C5-N6-C7 -8°; C5-N6-C8-C9 -151°; N6-C8-C9-C10 41° | 0.20 |

O=Cc1ccc(O)nn1

| conformer | shape | relative energy (kcal/mol) |
| --- | --- | --- |
| 1 | O1-C2-C3-C4 0°; C5-C6-O7-H13 -180° | 0.00 |
| 2 | O1-C2-C3-C4 179°; C5-C6-O7-H13 180° | 5.77 |